Computed electron affinities of radicals (isolated molecules, 298.15 K, ±0.5 kcal/mol)

radical	anion	electron affinity (kcal/mol)
CC(=O)N1CCC(C[NH])CC1	CC(=O)N1CCC(C[NH-])CC1	23.6
[CH2]C(=O)N1CCC(CN)CC1	[CH2-]C(=O)N1CCC(CN)CC1	38.6